Deprotonation enthalpies, computed (isolated molecules, 298.15 K, ±0.02 eV):

NC(=S)NO

| ion formed | atom | deprotonation enthalpy (eV) |
| --- | --- | --- |
| NC(=S)[N-]O | N | 14.426 |
| [NH-]C(=S)NO | N | 14.647 |
| NC(=S)N[O-] | O | 14.675 |

O=C(Cc1ccco1)C1CCC2CCNCC2C1

| ion formed | atom | deprotonation enthalpy (eV) |
| --- | --- | --- |
| O=C([CH-]c1ccco1)C1CCC2CCNCC2C1 | C | 15.078 |
| O=C(Cc1ccco1)[C-]1CCC2CCNCC2C1 | C | 15.686 |
| O=C(Cc1ccco1)C1CCC2CC[N-]CC2C1 | N | 16.756 |

O=C(O)C=CC(F)(F)F

| ion formed | atom | deprotonation enthalpy (eV) |
| --- | --- | --- |
| O=C([O-])C=CC(F)(F)F | O | 14.429 |

COc1ccc(CC(C)OC(=O)CC(N)=O)cc1

| ion formed | atom | deprotonation enthalpy (eV) |
| --- | --- | --- |
| COc1ccc(CC(C)OC(=O)[CH-]C(N)=O)cc1 | C | 14.968 |
| COc1ccc(CC(C)OC(=O)CC([NH-])=O)cc1 | N | 15.396 |

C=C(O)CC(N)=O

| ion formed | atom | deprotonation enthalpy (eV) |
| --- | --- | --- |
| C=C([O-])CC(N)=O | O | 14.820 |
| C=C(O)CC([NH-])=O | N | 14.949 |
| C=C(O)[CH-]C(N)=O | C | 15.209 |

CC(=O)OCNS(=O)(=O)c1cccc(C2CC2)c1

| ion formed | atom | deprotonation enthalpy (eV) |
| --- | --- | --- |
| CC(=O)OC[N-]S(=O)(=O)c1cccc(C2CC2)c1 | N | 14.684 |
| [CH2-]C(=O)OCNS(=O)(=O)c1cccc(C2CC2)c1 | C | 15.406 |

NC(=S)CB(O)O

| ion formed | atom | deprotonation enthalpy (eV) |
| --- | --- | --- |
| [NH-]C(=S)CB(O)O | N | 14.647 |
| NC(=S)CB([O-])O | O | 14.814 |

CNc1cnccc1NC(=O)c1cnccn1

| ion formed | atom | deprotonation enthalpy (eV) |
| --- | --- | --- |
| CNc1cnccc1[N-]C(=O)c1cnccn1 | N | 14.615 |
| C[N-]c1cnccc1NC(=O)c1cnccn1 | N | 15.049 |

NC(=O)C1CCN(C2CC2)CC1

| ion formed | atom | deprotonation enthalpy (eV) |
| --- | --- | --- |
| [NH-]C(=O)C1CCN(C2CC2)CC1 | N | 15.537 |
| NC(=O)[C-]1CCN(C2CC2)CC1 | C | 16.462 |

C#CCCCCCS

| ion formed | atom | deprotonation enthalpy (eV) |
| --- | --- | --- |
| C#CCCCCC[S-] | S | 15.233 |
| [C-]#CCCCCCS | C | 16.381 |